# Tautomeric equilibria (computed, isolated molecules, 298.15 K, from a machine-learned potential, ±2 kJ/mol)

tautomer A,tautomer B,ΔH (A to B) (kJ/mol),ΔG (A to B) (kJ/mol),B at equilibrium (%)
CC(=O)NC1CCN(Cl)C(=O)C1,C=C(O)NC1CCN(Cl)C(=O)C1,104,108,<1
CC(=O)NC1CCN(Cl)C(=O)C1,C=C(O)NC1C=C(O)N(Cl)CC1,185,189,<1
CC(=O)NC1CCN(Cl)C(=O)C1,CC(O)=NC1C=C(O)N(Cl)CC1,128,129,<1
CC(=O)NC1CCN(Cl)C(=O)C1,CC(O)=NC1CCN(Cl)C(=O)C1,57,61,<1
C#Cc1cc(C(=O)O)ccc1C(N)=O,C#Cc1cc(C(=O)O)ccc1C(=N)O,49,51,<1